Computed positions (Å) and forces (eV/Å, ±0.009), distorted molecules. Atoms in the order of the SMILES, hydrogens last

## N#C[C@@](O)(Cc1ccccc1)CC(F)(F)F

Energy above the relaxed shape: 2.653 eV

atom  x (Å)   y (Å)   z (Å)   Fx (eV/Å)  Fy (eV/Å)  Fz (eV/Å)
N1    -0.794  0.762   2.752   0.129      0.001      -0.097
C2    -0.610  1.017   1.639   -0.227     0.094      0.009
C3    -0.340  1.323   0.211   -0.358     -0.486     -0.046
O4    0.988   1.790   0.086   -0.124     0.150      -0.076
C5    -0.567  0.056   -0.637  -0.115     -0.033     0.021
C6    0.431   -1.020  -0.315  0.070      0.013      -0.021
C7    1.632   -1.103  -1.024  -0.016     0.034      -0.012
C8    2.580   -2.069  -0.705  0.005      -0.032     0.012
C9    2.335   -2.967  0.328   0.043      -0.019     -0.006
C10   1.141   -2.895  1.037   -0.003     0.016      -0.017
C11   0.196   -1.928  0.718   -0.042     -0.008     0.019
C12   -1.180  2.521   -0.240  2.746      1.453      -1.149
C13   -2.495  2.475   -0.727  -5.984     -4.895     7.179
F14   -2.930  1.552   -1.501  0.765      0.688      -2.680
F15   -3.294  3.452   -0.563  0.375      2.033      -2.071
F16   -3.209  1.660   0.629   1.276      0.529      -0.721
H17   1.582   1.057   0.285   -0.039     -0.031     0.026
H18   -1.582  -0.304  -0.470  -0.003     0.075      0.047
H19   -0.481  0.354   -1.681  0.051      -0.016     -0.045
H20   1.817   -0.412  -1.837  0.007      -0.008     0.004
H21   3.502   -2.124  -1.266  0.000      0.000      0.001
H22   3.069   -3.721  0.576   -0.020     0.023      -0.006
H23   0.944   -3.593  1.838   -0.002     -0.001     0.005
H24   -0.729  -1.875  1.276   0.000      0.008      0.000
H25   -0.786  2.854   -1.198  1.739      0.411      -0.175
H26   -1.053  3.328   0.479   -0.273     -0.001     -0.202

## O=C1N[C@@H](CCl)[C@@H]1S

Energy above the relaxed shape: 2.350 eV

atom  x (Å)   y (Å)   z (Å)   Fx (eV/Å)  Fy (eV/Å)  Fz (eV/Å)
O1    1.121   2.127   -1.335  -1.845     -2.969     2.654
C2    0.588   1.128   -0.731  2.080      6.534      -3.605
N3    0.702   -0.122  -0.959  4.071      -5.710     -5.264
C4    -0.356  -0.611  -0.082  7.530      1.099      2.986
C5    0.325   -1.514  0.985   -6.436     -3.049     -3.303
Cl6   0.802   -3.160  0.222   -0.245     1.028      0.079
C7    -0.449  0.839   0.263   -3.690     1.911      1.532
S8    -2.170  1.553   -0.010  0.382      -2.541     0.468
H9    1.359   -0.638  -1.784  -2.466     1.810      3.106
H10   -1.053  -0.985  -0.623  -4.922     -2.825     -2.768
H11   -0.564  -1.831  1.552   1.095      0.172      0.995
H12   1.184   -1.250  1.393   3.268      1.898      2.121
H13   -0.172  1.056   1.249   0.396      0.382      1.494
H14   -1.730  2.711   -0.256  0.784      2.260      -0.496